Conformers (calculated, gas phase, atoms numbered as in the SMILES, hydrogens last, from a machine-learned potential, ±0.004 eV)

**OC[C@H]1CC[C@H]([C@@H](O)c2cnsn2)CCN1**

{"conformer": "1", "shape": "H17-O1-C2-C3 42°; O1-C2-C3-C4 -176°; C5-C6-C7-O8 -63°; C6-C7-O8-H27 123°; C6-C7-C9-C10 59°; hydrogen bond O1-H···N16 2.16 Å; hydrogen bond O8-H···N13 2.08 Å", "relative_energy_ev": 0.000}
{"conformer": "2", "shape": "H17-O1-C2-C3 41°; O1-C2-C3-C4 178°; C5-C6-C7-O8 57°; C6-C7-O8-H27 81°; C6-C7-C9-C10 104°; hydrogen bond O1-H···N16 2.19 Å", "relative_energy_ev": 0.001}
{"conformer": "3", "shape": "H17-O1-C2-C3 42°; O1-C2-C3-C4 -176°; C5-C6-C7-O8 -61°; C6-C7-O8-H27 54°; C6-C7-C9-C10 -146°; hydrogen bond O1-H···N16 2.16 Å", "relative_energy_ev": 0.038}
{"conformer": "4", "shape": "H17-O1-C2-C3 35°; O1-C2-C3-C4 178°; C5-C6-C7-O8 -69°; C6-C7-O8-H27 122°; C6-C7-C9-C10 62°; hydrogen bond O1-H···N16 2.17 Å; hydrogen bond O8-H···N13 2.07 Å", "relative_energy_ev": 0.044}
{"conformer": "5", "shape": "H17-O1-C2-C3 37°; O1-C2-C3-C4 175°; C5-C6-C7-O8 -60°; C6-C7-O8-H27 123°; C6-C7-C9-C10 60°; hydrogen bond O1-H···N16 2.16 Å; hydrogen bond O8-H···N13 2.06 Å", "relative_energy_ev": 0.103}

**OC[C@H]1CC[C@@H]([C@H](O)c2cnsn2)CCN1**

{"conformer": "1", "shape": "H17-O1-C2-C3 171°; O1-C2-C3-C4 -179°; C5-C6-C7-O8 57°; C6-C7-O8-H27 7°; C6-C7-C9-C10 123°; hydrogen bond O8-H···N16 1.83 Å", "relative_energy_ev": 0.000}
{"conformer": "2", "shape": "H17-O1-C2-C3 170°; O1-C2-C3-C4 -179°; C5-C6-C7-O8 69°; C6-C7-O8-H27 -124°; C6-C7-C9-C10 -61°; hydrogen bond O8-H···N13 2.08 Å; hydrogen bond N16-H···O1 2.23 Å", "relative_energy_ev": 0.112}
{"conformer": "3", "shape": "H17-O1-C2-C3 169°; O1-C2-C3-C4 178°; C5-C6-C7-O8 -175°; C6-C7-O8-H27 -92°; C6-C7-C9-C10 -88°; hydrogen bond O8-H···N13 2.25 Å", "relative_energy_ev": 0.141}
{"conformer": "4", "shape": "H17-O1-C2-C3 -39°; O1-C2-C3-C4 -59°; C5-C6-C7-O8 -163°; C6-C7-O8-H27 -105°; C6-C7-C9-C10 -84°; hydrogen bond O1-H···N16 2.28 Å; hydrogen bond O8-H···N13 2.14 Å", "relative_energy_ev": 0.158}
{"conformer": "5", "shape": "H17-O1-C2-C3 172°; O1-C2-C3-C4 -179°; C5-C6-C7-O8 -56°; C6-C7-O8-H27 -73°; C6-C7-C9-C10 -112°; hydrogen bond N16-H···O1 2.22 Å", "relative_energy_ev": 0.202}